Conformers (computed, isolated molecules, atoms numbered as in the SMILES, hydrogens last, ±0.1 kcal/mol)

COc1ccc(-c2ccc(C3CCC3)cc2)cc1

{"conformer": "1", "shape": "C1-O2-C3-C4 179°; C5-C6-C7-C8 36°; C9-C10-C11-C12 -56°", "relative_energy_kcal_per_mol": 0.00}
{"conformer": "2", "shape": "C1-O2-C3-C4 0°; C5-C6-C7-C8 -141°; C9-C10-C11-C12 -121°", "relative_energy_kcal_per_mol": 0.01}
{"conformer": "3", "shape": "C1-O2-C3-C4 -180°; C5-C6-C7-C8 -143°; C9-C10-C11-C12 -140°", "relative_energy_kcal_per_mol": 0.16}
{"conformer": "4", "shape": "C1-O2-C3-C4 -180°; C5-C6-C7-C8 -38°; C9-C10-C11-C12 -88°", "relative_energy_kcal_per_mol": 1.56}
{"conformer": "5", "shape": "C1-O2-C3-C4 179°; C5-C6-C7-C8 142°; C9-C10-C11-C12 29°", "relative_energy_kcal_per_mol": 1.90}

CC(=O)O[C@H]1C[C@H]1/C=C/C1CC1

{"conformer": "1", "shape": "C1-C2-O4-C5 176°; C2-O4-C5-C6 -157°; C6-C7-C8-C9 -154°; C8-C9-C10-C11 20°", "relative_energy_kcal_per_mol": 0.00}
{"conformer": "2", "shape": "C1-C2-O4-C5 179°; C2-O4-C5-C6 -156°; C6-C7-C8-C9 -153°; C8-C9-C10-C11 22°", "relative_energy_kcal_per_mol": 0.07}
{"conformer": "3", "shape": "C1-C2-O4-C5 -178°; C2-O4-C5-C6 95°; C6-C7-C8-C9 -144°; C8-C9-C10-C11 -92°", "relative_energy_kcal_per_mol": 0.87}
{"conformer": "4", "shape": "C1-C2-O4-C5 -178°; C2-O4-C5-C6 87°; C6-C7-C8-C9 -25°; C8-C9-C10-C11 -92°", "relative_energy_kcal_per_mol": 1.93}

CC(=O)O[C@H]1C[C@H]1/C=C\C1CC1

{"conformer": "1", "shape": "C1-C2-O4-C5 174°; C2-O4-C5-C6 -157°; C6-C7-C8-C9 166°; C8-C9-C10-C11 143°", "relative_energy_kcal_per_mol": 0.00}
{"conformer": "2", "shape": "C1-C2-O4-C5 175°; C2-O4-C5-C6 -156°; C6-C7-C8-C9 -164°; C8-C9-C10-C11 -48°", "relative_energy_kcal_per_mol": 0.66}
{"conformer": "3", "shape": "C1-C2-O4-C5 -179°; C2-O4-C5-C6 91°; C6-C7-C8-C9 -142°; C8-C9-C10-C11 145°", "relative_energy_kcal_per_mol": 1.09}
{"conformer": "4", "shape": "C1-C2-O4-C5 -179°; C2-O4-C5-C6 94°; C6-C7-C8-C9 -149°; C8-C9-C10-C11 -123°", "relative_energy_kcal_per_mol": 2.41}

CC(=O)O[C@H]1C[C@@H]1/C=C/C1CC1

{"conformer": "1", "shape": "C1-C2-O4-C5 179°; C2-O4-C5-C6 -163°; C6-C7-C8-C9 -109°; C8-C9-C10-C11 -147°", "relative_energy_kcal_per_mol": 0.00}
{"conformer": "2", "shape": "C1-C2-O4-C5 -179°; C2-O4-C5-C6 -159°; C6-C7-C8-C9 147°; C8-C9-C10-C11 23°", "relative_energy_kcal_per_mol": 1.13}
{"conformer": "3", "shape": "C1-C2-O4-C5 179°; C2-O4-C5-C6 -162°; C6-C7-C8-C9 -107°; C8-C9-C10-C11 92°", "relative_energy_kcal_per_mol": 1.42}
{"conformer": "4", "shape": "C1-C2-O4-C5 179°; C2-O4-C5-C6 -161°; C6-C7-C8-C9 -106°; C8-C9-C10-C11 -90°", "relative_energy_kcal_per_mol": 1.44}
{"conformer": "5", "shape": "C1-C2-O4-C5 179°; C2-O4-C5-C6 93°; C6-C7-C8-C9 -93°; C8-C9-C10-C11 -91°", "relative_energy_kcal_per_mol": 2.15}